Isomers of C6H5N3, computed (gas phase, 298.15 K, ±1.7 kJ/mol)

isomer,relative enthalpy (kJ/mol)
C=Cc1c[nH]c(C#N)n1,86.7
N#Cc1cnccc1N,11.0
C=Cc1nc(C#N)c[nH]1,73.2
N#Cc1cccc(N)n1,8.0
N#Cc1ccc(N)nc1,0.0